**Vibrations of CCN(CS(C)(=O)=O)c1c(Br)c(N)nn1C(C)(C)OCBr, C11H20Br2N4O3S, calculated (gas phase, harmonic)**

Vibrational wavenumbers, cm⁻¹: 17, 36, 43, 57, 61, 74, 78, 81, 112, 134, 138, 158, 192, 196, 210, 217, 227, 232, 238, 250, 262, 273, 283, 296, 305, 328, 338, 366, 383, 394, 418, 442, 469, 481, 500, 527, 556, 598, 607, 619, 652, 668, 700, 708, 742, 777, 783, 809, 834, 894, 945, 953, 958, 966, 969, 993, 1023, 1031, 1098, 1106, 1110, 1134, 1144, 1157, 1182, 1184, 1212, 1226, 1270, 1289, 1294, 1312, 1317, 1332, 1354, 1366, 1376, 1398, 1401, 1416, 1420, 1435, 1453, 1458, 1462, 1480, 1480, 1493, 1494, 1499, 1506, 1509, 1515, 1522, 1563, 1608, 1657, 3036, 3042, 3047, 3055, 3066, 3077, 3105, 3113, 3115, 3120, 3128, 3144, 3158, 3162, 3169, 3177, 3202, 3203, 3557, 3663
Zero-point energy: 856.4 kJ/mol
Entropy at 298.15 K (vibrations below 60 cm^-1 counted as 60): 688.5 J/(mol K)
Rotational constants (GHz): 0.253, 0.171, 0.138